Geometry and vibrations of C1CC[C@]23CNCC[C@H]2CNC[C@@H]3C1, C12H22N2, calculated (isolated molecules, Å, at the energy minimum):

Vibrational wavenumbers, cm⁻¹: 102, 156, 162, 194, 228, 266, 284, 340, 356, 378, 386, 409, 424, 451, 462, 512, 530, 568, 589, 660, 695, 801, 806, 827, 840, 843, 882, 904, 908, 933, 943, 954, 978, 1002, 1012, 1025, 1032, 1064, 1073, 1091, 1101, 1117, 1127, 1156, 1164, 1182, 1192, 1204, 1220, 1235, 1254, 1262, 1288, 1300, 1303, 1316, 1336, 1350, 1351, 1358, 1374, 1375, 1379, 1386, 1394, 1395, 1400, 1407, 1430, 1480, 1483, 1487, 1491, 1495, 1496, 1501, 1506, 1511, 1513, 1521, 2954, 2958, 2988, 2997, 3012, 3021, 3027, 3031, 3034, 3036, 3044, 3062, 3065, 3066, 3069, 3074, 3076, 3084, 3087, 3089, 3520, 3536
Zero-point energy: 211.2 kcal/mol
Entropy at 298.15 K (vibrations below 60 cm^-1 counted as 60): 429.7 J/(mol K)
Rotational constants (GHz): 0.983, 0.693, 0.535

36
C1CC[C@]23CNCC[C@H]2CNC[C@@H]3C1
C -0.72 -0.65 2.23
C -2.31 -0.48 0.32
H -0.06 1.09 -3.19
N 1.04 -0.53 -2.55
H -1.69 1.18 -1.67
H 2.35 -0.31 -0.17
H -0.90 -0.93 -1.98
C 0.18 -0.40 -0.17
H 0.74 2.74 -1.57
C -1.42 1.52 -0.65
C 0.02 1.14 -0.33
C 0.97 1.69 -1.39
C 0.10 -1.05 -1.56
H -1.50 2.61 -0.65
C 1.56 -0.76 0.43
H 2.73 -0.69 2.23
H 1.68 0.70 2.02
C -0.93 -0.97 0.74
H -1.50 -1.16 2.80
H 0.78 -2.14 2.67
H 1.67 1.26 -3.39
H -3.27 1.31 0.17
N -2.33 0.98 0.35
H 0.27 -2.13 -1.45
H -2.57 -0.88 -0.67
C 0.66 -1.05 2.73
H 2.00 1.66 -1.02
C 0.90 0.91 -2.71
H 1.67 -1.85 0.34
H 0.25 1.61 0.63
C 1.73 -0.39 1.89
H -0.87 0.42 2.39
H -0.91 -2.06 0.63
H 0.76 -0.79 3.79
H -3.06 -0.85 1.03
H 1.98 -0.75 -2.26